## Computed geometry (gas phase, Å, at the energy minimum)

27
C9H15NO2
C 0.047 2.371 0.405
H -1.934 -0.614 -2.149
O 1.898 -0.610 -1.224
O 2.368 -1.320 0.760
H -1.706 -2.786 -1.208
H 0.904 2.166 2.377
H 1.894 1.497 1.100
H -0.726 0.299 2.128
N 1.602 -0.840 -0.061
C -0.811 -2.180 -1.078
C -0.940 -0.781 -1.739
H -0.222 -0.668 -2.547
H -1.593 0.362 -0.070
C 0.284 0.209 1.721
H 0.016 -2.728 -1.527
C 0.174 -0.565 0.421
H -1.444 -1.819 0.981
C -0.648 0.211 -0.607
H -0.948 2.571 0.815
H 0.080 -2.703 0.885
H 0.511 3.340 0.219
H -0.788 2.125 -1.576
H 0.890 -0.335 2.443
C -0.518 -1.925 0.414
H 0.854 1.522 -1.420
C 0.861 1.600 1.446
C -0.105 1.598 -0.908
SMILES: O=[N+]([O-])[C@@]12CCCC[C@H]1CCC2

24
C7H12N2O3
C -0.107 -1.009 0.191
H 1.546 -2.234 -0.354
H 2.505 -0.474 -1.895
N -1.912 0.191 0.824
H 2.006 -0.774 0.525
C -0.409 1.204 -0.947
H -2.015 -0.935 2.651
C 1.002 1.024 -1.528
C 1.327 -1.175 -0.223
N 0.222 1.145 1.474
H 1.006 1.425 -2.542
H 1.710 1.612 -0.950
H -1.155 0.800 -1.633
O -0.514 -1.578 1.420
H -2.551 -1.792 1.173
H 0.882 -0.978 -2.316
C -0.592 0.424 0.344
C 1.467 -0.438 -1.566
H -0.734 -1.417 -0.617
H -2.219 0.948 1.418
O -0.409 1.563 2.433
O 1.423 1.289 1.330
C -1.835 -1.080 1.588
H -0.643 2.260 -0.802
SMILES: O=[N+]([O-])[C@@]12CCCC[C@H]1OCN2

43
C13H21BN2O6
H 0.237 2.663 4.680
C 1.534 -2.305 0.250
N 1.549 0.131 0.534
C -1.405 2.263 1.049
O 2.081 1.026 -0.096
H 1.126 -2.053 -4.623
H -2.474 2.305 1.228
H -1.195 -1.912 -4.082
C 0.895 -0.996 -0.217
N -0.770 -2.436 0.864
C -0.663 -1.175 0.140
H 1.041 -0.308 -4.698
H -0.117 -2.638 -2.013
O -0.582 3.157 4.697
H -2.368 -0.237 0.969
H 2.549 -2.159 0.614
C 0.565 -2.834 1.310
H 0.613 -3.914 1.432
H 0.778 -2.371 2.271
H -1.220 4.443 0.854
O 1.548 0.047 1.758
C -1.288 -0.059 0.942
H -1.162 -3.119 0.229
O -2.291 4.026 3.355
H 0.165 3.466 0.146
C -0.489 2.766 2.154
H 2.302 -2.029 -2.595
H -1.045 -0.221 -3.587
H 0.442 2.215 2.215
C 0.822 -0.729 -1.698
H -2.601 4.315 4.216
C 1.821 -1.069 -2.785
O -1.349 -1.251 -1.105
H 0.506 0.310 -1.810
H -0.898 -0.079 1.961
C -0.668 3.516 0.831
H 1.571 -2.991 -0.597
O -0.984 1.163 0.306
B -1.120 3.329 3.449
H 2.601 -0.320 -2.898
C -0.581 -1.205 -3.529
C -0.371 -1.569 -2.079
C 0.893 -1.163 -4.042
SMILES: O=[N+]([O-])[C@@]12CCN[C@]1(CO[C@@H]1C[C@H]1B(O)O)O[C@H]1CCC[C@@H]12

21
C6H10N2O3
O -1.398 1.135 -0.144
H 1.097 1.193 -0.111
H 2.409 -0.857 -0.084
N -1.322 -1.223 0.090
N 1.428 -0.883 0.151
C -0.610 0.140 0.366
H -0.118 -0.565 -2.271
C -1.033 1.295 -1.554
H -0.783 -0.359 2.491
H 0.905 0.872 -2.486
H 1.151 -1.679 2.095
H -1.895 1.024 -2.156
O -1.193 -2.122 0.902
C 0.187 0.381 -1.833
O -1.981 -1.297 -0.935
H 2.052 -0.153 2.076
H 0.095 1.130 2.095
C -0.101 0.105 1.789
H -0.798 2.348 -1.691
C 0.683 0.216 -0.413
C 1.225 -0.704 1.623
SMILES: O=[N+]([O-])[C@@]12CCN[C@H]1CCO2